Calculated bonds broken and formed (gas phase, 298.15 K, bond dissociation enthalpies in kJ/mol, from a machine-learned potential, ±2 kJ/mol):

CC(CN(C)C)C[N+](=O)[O-] + N (ammonia) -> N[N+](=O)[O-] + CC(C)CN(C)C; broken N-C in CC(CN(C)C)C[N+](=O)[O-] 266.2, N-H in N (ammonia) 448.6; formed N-N in N[N+](=O)[O-] 215.4, C-H in CC(C)CN(C)C 425.1; ΔH 714.8 - 640.5 = 74.3 kJ/mol

CC(CS(C)(=O)=O)CS(C)(=O)=O + N (ammonia) -> CS(=O)(=O)CC(N)CS(C)(=O)=O + C (methane); broken C-C in CC(CS(C)(=O)=O)CS(C)(=O)=O 361.8, N-H in N (ammonia) 448.6; formed C-N in CS(=O)(=O)CC(N)CS(C)(=O)=O 353.4, C-H in C (methane) 438.0; ΔH 810.4 - 791.4 = 19.0 kJ/mol